Electron affinities of radicals, calculated (gas phase, 298.15 K, ±0.02 eV)

radical: anion; electron affinity (eV)
N#C[CH]OC(=O)O: N#C[CH-]OC(=O)O; 1.869
[CH2]C(=O)NN1CCC(C(C)=O)C1: [CH2-]C(=O)NN1CCC(C(C)=O)C1; 1.935
CC(=O)NN1CC[C](C(C)=O)C1: CC(=O)NN1CC[C-](C(C)=O)C1; 1.947
CC(=O)[N]N1CCC(C(C)=O)C1: CC(=O)[N-]N1CCC(C(C)=O)C1; 1.997
[CH2]C(=O)C1CCN(NC(C)=O)C1: [CH2-]C(=O)C1CCN(NC(C)=O)C1; 2.353
[NH]c1nnsn1: [NH-]c1nnsn1; 2.644
N#CCOC([O])=O: N#CCOC(=O)[O-]; 4.363